Relaxed molecules, computed positions (Å). Atoms in no particular order

26
C8H10F6O2
H -1.717 1.546 -0.745
F -4.178 -2.051 -0.929
H -1.237 0.952 0.841
C -0.981 0.940 -0.219
F -3.220 -0.874 -2.459
H 2.477 1.014 0.017
C 1.374 -0.815 -0.239
F 3.404 0.921 2.241
C 2.141 1.354 2.365
C -1.058 -0.493 -0.708
H 1.626 -0.844 -1.302
F 2.152 2.643 1.995
C -0.031 -1.372 -0.020
O -2.388 -0.976 -0.397
H 0.486 2.513 -0.019
H 0.649 1.567 -1.490
F -2.316 -2.704 -1.803
H -0.919 -0.524 -1.791
O 1.277 0.623 1.663
F 1.809 1.293 3.641
H -0.099 -2.391 -0.397
H -0.260 -1.395 1.046
H 2.110 -1.419 0.288
C 0.421 1.505 -0.422
C 1.480 0.626 0.222
C -3.006 -1.636 -1.375

SMILES: FC(F)(F)O[C@@H]1CC[C@H](OC(F)(F)F)CC1

---

13
C5H6Cl2
H 0.326 2.210 1.132
Cl -1.908 0.524 1.170
H 1.071 -1.411 0.234
C 0.018 -1.130 0.187
H 0.224 1.547 -0.519
C -0.676 -0.747 -2.357
H -0.561 -1.943 0.621
C -0.169 0.118 1.043
C 0.529 1.349 0.505
C -0.368 -0.933 -1.207
H -0.952 -0.594 -3.370
H 0.168 -0.088 2.056
Cl 2.296 1.096 0.504

SMILES: C#CC[C@H](Cl)CCl

---

19
C8H8FNS
C 0.994 -1.150 -1.270
C 0.011 -2.033 -2.008
H 0.476 2.781 -0.056
C 0.043 0.695 0.243
C -0.460 -0.220 1.168
H -0.294 -1.570 -2.946
C 0.492 0.267 -1.100
F -1.129 -2.220 -1.234
H 1.903 -1.110 -1.870
H -0.298 3.424 2.213
S 0.440 1.268 -2.384
C -0.898 0.246 2.403
N -0.840 1.523 2.781
H -1.314 -0.446 3.125
C -0.345 2.391 1.892
H 1.239 -1.603 -0.310
C 0.093 2.036 0.627
H 0.442 -3.014 -2.198
H -0.554 -1.268 0.928

SMILES: FCCC(=S)c1ccncc1

---

20
C6H9NO3S
H -0.808 1.333 0.430
C 1.229 1.230 -3.592
C -1.776 -0.610 2.265
H 0.594 0.636 -4.247
H -1.394 -1.178 4.296
N 0.581 -0.034 -0.248
H 0.055 0.350 2.728
C -0.218 0.443 0.619
H 0.270 -1.182 1.900
H 0.706 2.152 -3.356
O -2.700 -0.159 1.628
O 0.533 0.784 -1.409
C -0.334 -0.275 1.918
H 3.326 0.466 -4.297
H -1.602 -2.521 3.183
C -1.971 -1.527 3.440
H -3.024 -1.585 3.695
C 1.464 0.422 -2.337
S 2.769 1.675 -4.423
O 2.297 -0.419 -2.193

SMILES: CC(=O)C/C=N/OC(=O)CS

---

17
C6H7FO3
C -0.886 -1.124 -1.857
F 3.087 0.279 1.702
C -0.532 0.267 -1.604
H -0.474 -1.628 -2.719
C 2.037 -0.285 2.344
H -0.770 1.932 -0.311
H -2.418 0.215 -0.107
C 0.669 0.629 0.518
O 2.211 -0.886 3.351
H 0.153 0.767 -2.279
H -1.193 -1.744 -1.025
O -1.799 -0.054 -2.173
H 1.556 1.056 0.067
C 0.763 -0.059 1.657
H -0.107 -0.487 2.131
O -1.680 0.275 0.511
C -0.618 0.849 -0.205

SMILES: O=C(F)/C=C/[C@H](O)[C@H]1CO1

---

17
C7H9F
C 0.111 0.081 0.817
C -0.858 -1.032 0.355
C -0.795 2.015 -2.000
H 1.231 -0.231 -1.030
H 0.649 2.160 0.851
H -1.585 -1.392 1.077
C 0.380 -1.919 0.076
H -1.044 1.858 1.185
C 1.182 -0.623 -0.014
H -1.364 -0.750 -0.566
C -0.206 1.548 0.559
H 0.353 -0.062 1.872
F 2.462 -0.630 0.501
H 0.373 -2.578 -0.788
H 0.673 -2.473 0.966
C -0.532 1.821 -0.840
H -1.030 2.206 -3.018

SMILES: C#CC[C@H]1CC[C@@H]1F

---

19
C4H7BN2O5
O 1.398 1.788 -0.597
B 1.214 -2.856 0.555
H -1.046 -2.913 0.061
H 2.268 -1.256 0.318
O 1.163 -4.158 0.931
H -1.546 0.652 -1.415
O 2.372 -2.166 0.611
O 0.680 -0.259 -0.346
C -0.913 1.476 -1.119
O -2.857 2.154 0.095
C -1.656 2.258 -0.033
C -0.175 -2.266 0.064
H -1.345 3.663 1.394
H -0.763 2.157 -1.956
N -0.886 3.073 0.726
C 0.459 1.045 -0.687
H 2.018 -4.484 1.219
H 0.093 3.190 0.535
N -0.476 -1.097 -0.356

SMILES: NC(=O)CC(=O)O/N=C\B(O)O

---

21
C6H10N2O2S
O -1.891 0.464 0.453
H -0.492 -0.973 -0.230
H 3.630 -0.591 -2.128
H 1.796 -2.136 1.215
H -3.378 1.328 -1.359
C 2.393 -0.938 -0.456
C 1.404 -1.810 0.253
S 0.902 -0.383 2.992
N 0.163 -1.102 0.523
H -2.992 3.062 -1.171
N -1.329 0.170 1.737
H 2.676 -0.029 0.060
H 1.170 -2.689 -0.348
C 2.910 -1.237 -1.647
C -2.052 1.805 0.245
C -0.078 -0.446 1.661
H 2.632 -2.146 -2.165
H -1.798 1.940 -1.848
C -2.603 2.052 -1.123
H -1.288 1.037 2.267
O -1.776 2.627 1.072

SMILES: C=CCNC(=S)NOC(C)=O